Computed conformers of C#C[C@]12C[C@H](C(C)C)CC[C@H]1C[C@@H](O)C[C@](C#N)(S(C)(=O)=O)O2 (isolated molecules, atoms numbered as in the SMILES, hydrogens last, ±0.1 kcal/mol):

conformer	shape	relative energy (kcal/mol)
1	C4-C5-C6-C7 -177°; C12-C13-O14-H43 -177°; C15-C16-S19-C20 179°; C2 on C3 equatorial; O23 on C3 axial; C6 on C5 equatorial; C12 on C11 equatorial	0.00
2	C4-C5-C6-C7 -177°; C12-C13-O14-H43 -54°; C15-C16-S19-C20 179°; C2 on C3 equatorial; O23 on C3 axial; C6 on C5 equatorial; C12 on C11 equatorial	1.22
3	C4-C5-C6-C7 -66°; C12-C13-O14-H43 178°; C15-C16-S19-C20 -73°; C2 on C3 equatorial; O23 on C3 axial; C6 on C5 equatorial; C12 on C11 equatorial	3.86
4	C4-C5-C6-C7 61°; C12-C13-O14-H43 57°; C15-C16-S19-C20 -180°; C2 on C3 equatorial; O23 on C3 axial; C6 on C5 equatorial; C12 on C11 equatorial	4.31
5	C4-C5-C6-C7 -55°; C12-C13-O14-H43 -173°; C15-C16-S19-C20 -180°; C2 on C3 equatorial; O23 on C3 axial; C6 on C5 equatorial; C12 on C11 equatorial	4.70